## Conformers (calculated, gas phase, atoms numbered as in the SMILES, hydrogens last, ±0.4 kJ/mol)

### O=C[P@@H]Cc1ccc(F)cc1

conformer  shape                                                ΔE (kJ/mol)
1          O1-C2-P3-C4 33°; C2-P3-C4-C5 67°; P3-C4-C5-C6 84°    0.00
2          O1-C2-P3-C4 21°; C2-P3-C4-C5 -96°; P3-C4-C5-C6 -88°  2.97
3          O1-C2-P3-C4 27°; C2-P3-C4-C5 159°; P3-C4-C5-C6 -94°  4.22
4          O1-C2-P3-C4 -140°; C2-P3-C4-C5 57°; P3-C4-C5-C6 81°  10.05

### O=[N+]([O-])C[P@@H]Br

conformer  shape                                ΔE (kJ/mol)
1          O1-N2-C4-P5 113°; N2-C4-P5-Br6 -51°  0.00
2          O1-N2-C4-P5 16°; N2-C4-P5-Br6 -175°  1.68
3          O1-N2-C4-P5 50°; N2-C4-P5-Br6 73°    6.26

### O=[N+]([O-])C[P@@H]CF

conformer  shape                                                  ΔE (kJ/mol)
1          O1-N2-C4-P5 136°; N2-C4-P5-C6 91°; C4-P5-C6-F7 46°     0.00
2          O1-N2-C4-P5 92°; N2-C4-P5-C6 -56°; C4-P5-C6-F7 -82°    3.26
3          O1-N2-C4-P5 -136°; N2-C4-P5-C6 178°; C4-P5-C6-F7 49°   6.36
4          O1-N2-C4-P5 122°; N2-C4-P5-C6 90°; C4-P5-C6-F7 168°    13.25
5          O1-N2-C4-P5 -127°; N2-C4-P5-C6 177°; C4-P5-C6-F7 -79°  13.97